**Enthalpies of isomers (computed, isolated molecules, 298.15 K)**

C7H11ClF3O2P (±0.01 eV)

| isomer | ΔH relative to the lowest isomer listed (eV) |
| --- | --- |
| CP(C)[C@H]1C[C@@](Cl)(OC(F)(F)F)CO1 | 0.001 |
| CP(C)[C@H]1C[C@](Cl)(OC(F)(F)F)CO1 | 0.000 |

C4H8BNO3 (±0.008 eV)

| isomer | ΔH relative to the lowest isomer listed (eV) |
| --- | --- |
| OB(O)[C@H]1CN[C@@H]2O[C@@H]21 | 0.022 |
| OB(O)[C@H]1CN[C@H]2O[C@H]21 | 0.000 |

C4H5ClO3 (±0.016 eV)

| isomer | ΔH relative to the lowest isomer listed (eV) |
| --- | --- |
| O=CCC(=O)OCCl | 0.603 |
| O=CC[C@H](Cl)C(=O)O | 0.139 |
| CC(=O)OC(=O)CCl | 0.000 |

C8H10N2O3 (±0.02 eV)

| isomer | ΔH relative to the lowest isomer listed (eV) |
| --- | --- |
| CCO/N=C/c1ccoc1/C=N/O | 4.414 |
| O=C(OC1CC1)c1c[nH]c(NO)c1 | 2.931 |
| O=C(/C=N/OCCO)c1ccc[nH]1 | 2.669 |
| C=Cc1c(OC)n[nH]c1C(=O)OC | 1.586 |
| CNc1cc(C(=O)NCC=O)co1 | 1.141 |
| COC(=O)[C@H]1NCCc2ncoc21 | 0.924 |
| COC(=O)[C@H](CO)c1ncccn1 | 0.498 |
| NCc1ccnc(COC(=O)O)c1 | 0.000 |

C11H15N3O (±0.011 eV)

| isomer | ΔH relative to the lowest isomer listed (eV) |
| --- | --- |
| Oc1cnc(/N=C\C2CCCCC2)nc1 | 0.092 |
| Oc1cnc(/N=C/C2CCCCC2)nc1 | 0.000 |

C11H14O2 (±0.01 eV)

| isomer | ΔH relative to the lowest isomer listed (eV) |
| --- | --- |
| C=CC[C@@H]1C=C[C@@H](CC(=O)O)C=C1 | 0.001 |
| C=CC[C@@H]1C=C[C@H](CC(=O)O)C=C1 | 0.000 |

C15H19N3O3S (±0.04 eV)

| isomer | ΔH relative to the lowest isomer listed (eV) |
| --- | --- |
| O=[N+]([O-])[C@H]1SCCCC[C@@H]1/N=N/c1ccc2c(c1)CCCO2 | 3.921 |
| C#C[C@H]1CC[C@H](C(C)=O)[C@@](CCOC)(Oc2cnncn2)S1 | 3.574 |
| COc1cc([C@](C)(CS)[C@H](O)c2ccccc2)nnc1NO | 2.647 |
| C/C=C/c1cc(S(N)(=O)=O)[nH]c1C#CNC(=O)C1CCCC1 | 1.823 |
| CC[C@H]1OCS[C@H]2C[C@H](CC(=O)c3ncccn3)[C@@]12C(N)=O | 0.606 |
| CC(C)(C)c1cnc(CS[C@H]2CO[C@H](C(=O)O)C2)c(C#N)n1 | 0.000 |

C10H17NO3SSi (±0.011 eV)

| isomer | ΔH relative to the lowest isomer listed (eV) |
| --- | --- |
| C#C[C@H]1CC[C@@]1([Si](C)(C)C)S(=O)(=O)NC=O | 0.017 |
| C#C[C@H]1CC[C@]1([Si](C)(C)C)S(=O)(=O)NC=O | 0.000 |